**Calculated enthalpies of homolysis (isolated molecules, 298.15 K, ±0.019 eV)**

OC1CCCCCC1:

bond,radicals formed,enthalpy of homolysis (eV)
C-O,[OH] + [CH]1CCCCCC1,4.043
O-H,[O]C1CCCCCC1 + [H],4.564
C-H,O[C]1CCCCCC1 + [H],4.002
C-H,OC1[CH]CCCCC1 + [H],4.212
C-H,OC1C[CH]CCCC1 + [H],4.168
C-H,OC1CC[CH]CCC1 + [H],4.170

OC1CCCCCCC1:

bond,radicals formed,enthalpy of homolysis (eV)
C-O,[OH] + [CH]1CCCCCCC1,4.016
O-H,[O]C1CCCCCCC1 + [H],4.562
C-H,O[C]1CCCCCCC1 + [H],3.935
C-H,OC1[CH]CCCCCC1 + [H],4.215
C-H,OC1C[CH]CCCCC1 + [H],4.140
C-H,OC1CC[CH]CCCC1 + [H],4.152
C-H,OC1CCC[CH]CCC1 + [H],4.090

OC1CCCN1:

bond,radicals formed,enthalpy of homolysis (eV)
C-O,[OH] + [CH]1CCCN1,4.065
O-H,[O]C1CCCN1 + [H],4.560
C-H,O[C]1CCCN1 + [H],4.083
C-H,OC1[CH]CCN1 + [H],4.283
C-H,OC1C[CH]CN1 + [H],4.264
C-H,OC1CC[CH]N1 + [H],3.980
N-H,OC1CCC[N]1 + [H],4.152

OC1CCCNC1:

bond,radicals formed,enthalpy of homolysis (eV)
C-O,[OH] + [CH]1CCCNC1,4.272
O-H,[O]C1CCCNC1 + [H],4.588
C-H,O[C]1CCCNC1 + [H],4.205
C-H,OC1[CH]CCNC1 + [H],4.355
C-H,OC1C[CH]CNC1 + [H],4.332
C-H,OC1CC[CH]NC1 + [H],4.034
N-H,OC1CCC[N]C1 + [H],4.211
C-H,OC1[CH]NCCC1 + [H],4.115

OC1CCCOC1:

bond,radicals formed,enthalpy of homolysis (eV)
C-O,[OH] + [CH]1CCCOC1,4.217
O-H,[O]C1CCCOC1 + [H],4.612
C-H,O[C]1CCCOC1 + [H],4.184
C-H,OC1[CH]CCOC1 + [H],4.353
C-H,OC1C[CH]COC1 + [H],4.324
C-H,OC1CC[CH]OC1 + [H],4.197
C-H,OC1[CH]OCCC1 + [H],4.207

OC1CCCS1:

bond,radicals formed,enthalpy of homolysis (eV)
C-O,[OH] + [CH]1CCCS1,3.876
O-H,[O]C1CCCS1 + [H],4.408
C-H,O[C]1CCCS1 + [H],4.070
C-H,OC1[CH]CCS1 + [H],4.336
C-H,OC1C[CH]CS1 + [H],4.276
C-H,OC1CC[CH]S1 + [H],4.002

OC1CCCSCC1:

bond,radicals formed,enthalpy of homolysis (eV)
C-O,[OH] + [CH]1CCCSCC1,4.020
O-H,[O]C1CCCSCC1 + [H],4.526
C-H,O[C]1CCCSCC1 + [H],3.979
C-H,OC1[CH]CCSCC1 + [H],4.187
C-H,OC1C[CH]CSCC1 + [H],4.194
C-H,OC1CC[CH]SCC1 + [H],3.936
C-H,OC1C[CH]SCCC1 + [H],4.033
C-H,OC1[CH]CSCCC1 + [H],4.177

OC1CCNN1:

bond,radicals formed,enthalpy of homolysis (eV)
C-O,[OH] + [CH]1CCNN1,4.136
O-H,[O]C1CCNN1 + [H],4.524
C-H,O[C]1CCNN1 + [H],4.190
C-H,OC1[CH]CNN1 + [H],4.330
C-H,OC1C[CH]NN1 + [H],4.057
N-H,OC1CC[N]N1 + [H],3.421
N-H,OC1CCN[N]1 + [H],3.417